Computed deprotonation enthalpies of COC(C)N(N)c1nnnc(Cl)c1C#Cc1nnsn1 (gas phase, 298.15 K, machine-learned potential, ±0.03 eV)

ion formed	atom	deprotonation enthalpy (eV)
COC(C)N([NH-])c1nnnc(Cl)c1C#Cc1nnsn1	N	14.856